Bond dissociation enthalpy by substituent (calculated, gas phase, 298.15 K, ±0.6 kcal/mol):

substituent,molecule,product,bond dissociation enthalpy (kcal/mol)
ethynyl,C#Cc1ccc2c(S(C)(=O)=O)c[nH]c2c1,C#Cc1[c]c2[nH]cc(S(C)(=O)=O)c2cc1 + [H],115.1
carbamoyl,CS(=O)(=O)c1c[nH]c2cc(C(N)=O)ccc12,CS(=O)(=O)c1c[nH]c2[c]c(C(N)=O)ccc12 + [H],113.3
methylsulfonyl,CS(=O)(=O)c1ccc2c(S(C)(=O)=O)c[nH]c2c1,CS(=O)(=O)c1[c]c2[nH]cc(S(C)(=O)=O)c2cc1 + [H],115.9
methoxy,COc1ccc2c(S(C)(=O)=O)c[nH]c2c1,COc1[c]c2[nH]cc(S(C)(=O)=O)c2cc1 + [H],114.1
dimethylamino,CN(C)c1ccc2c(S(C)(=O)=O)c[nH]c2c1,CN(C)c1[c]c2[nH]cc(S(C)(=O)=O)c2cc1 + [H],112.9
tert-butyl,CC(C)(C)c1ccc2c(S(C)(=O)=O)c[nH]c2c1,CC(C)(C)c1[c]c2[nH]cc(S(C)(=O)=O)c2cc1 + [H],112.5
amino,CS(=O)(=O)c1c[nH]c2cc(N)ccc12,CS(=O)(=O)c1c[nH]c2[c]c(N)ccc12 + [H],114.6
ethyl,CCc1ccc2c(S(C)(=O)=O)c[nH]c2c1,CCc1[c]c2[nH]cc(S(C)(=O)=O)c2cc1 + [H],113.7
vinyl,C=Cc1ccc2c(S(C)(=O)=O)c[nH]c2c1,C=Cc1[c]c2[nH]cc(S(C)(=O)=O)c2cc1 + [H],113.7
carboxy,CS(=O)(=O)c1c[nH]c2cc(C(=O)O)ccc12,CS(=O)(=O)c1c[nH]c2[c]c(C(=O)O)ccc12 + [H],115.1
trifluoromethyl,CS(=O)(=O)c1c[nH]c2cc(C(F)(F)F)ccc12,CS(=O)(=O)c1c[nH]c2[c]c(C(F)(F)F)ccc12 + [H],115.4
acetoxy,CC(=O)Oc1ccc2c(S(C)(=O)=O)c[nH]c2c1,CC(=O)Oc1[c]c2[nH]cc(S(C)(=O)=O)c2cc1 + [H],113.9
methoxycarbonyl,COC(=O)c1ccc2c(S(C)(=O)=O)c[nH]c2c1,COC(=O)c1[c]c2[nH]cc(S(C)(=O)=O)c2cc1 + [H],115.0
fluoro,CS(=O)(=O)c1c[nH]c2cc(F)ccc12,CS(=O)(=O)c1c[nH]c2[c]c(F)ccc12 + [H],116.6
cyclopropyl,CS(=O)(=O)c1c[nH]c2cc(C3CC3)ccc12,CS(=O)(=O)c1c[nH]c2[c]c(C3CC3)ccc12 + [H],113.6
chloro,CS(=O)(=O)c1c[nH]c2cc(Cl)ccc12,CS(=O)(=O)c1c[nH]c2[c]c(Cl)ccc12 + [H],115.6
cyano,CS(=O)(=O)c1c[nH]c2cc(C#N)ccc12,CS(=O)(=O)c1c[nH]c2[c]c(C#N)ccc12 + [H],115.6
methyl,Cc1ccc2c(S(C)(=O)=O)c[nH]c2c1,Cc1[c]c2[nH]cc(S(C)(=O)=O)c2cc1 + [H],113.8
hydroxymethyl,CS(=O)(=O)c1c[nH]c2cc(CO)ccc12,CS(=O)(=O)c1c[nH]c2[c]c(CO)ccc12 + [H],114.1
methylthio,CSc1ccc2c(S(C)(=O)=O)c[nH]c2c1,CSc1[c]c2[nH]cc(S(C)(=O)=O)c2cc1 + [H],112.9
nitro,CS(=O)(=O)c1c[nH]c2cc([N+](=O)[O-])ccc12,CS(=O)(=O)c1c[nH]c2[c]c([N+](=O)[O-])ccc12 + [H],116.6
hydroxy,CS(=O)(=O)c1c[nH]c2cc(O)ccc12,CS(=O)(=O)c1c[nH]c2[c]c(O)ccc12 + [H],115.2
mercapto,CS(=O)(=O)c1c[nH]c2cc(S)ccc12,CS(=O)(=O)c1c[nH]c2[c]c(S)ccc12 + [H],114.1
isopropyl,CC(C)c1ccc2c(S(C)(=O)=O)c[nH]c2c1,CC(C)c1[c]c2[nH]cc(S(C)(=O)=O)c2cc1 + [H],113.4
formyl,CS(=O)(=O)c1c[nH]c2cc(C=O)ccc12,CS(=O)(=O)c1c[nH]c2[c]c(C=O)ccc12 + [H],114.9
H,CS(=O)(=O)c1c[nH]c2ccccc12,CS(=O)(=O)c1c[nH]c2[c]cccc12 + [H],113.8
acetyl,CC(=O)c1ccc2c(S(C)(=O)=O)c[nH]c2c1,CC(=O)c1[c]c2[nH]cc(S(C)(=O)=O)c2cc1 + [H],113.6
bromo,CS(=O)(=O)c1c[nH]c2cc(Br)ccc12,CS(=O)(=O)c1c[nH]c2[c]c(Br)ccc12 + [H],115.1
acetamido,CC(=O)Nc1ccc2c(S(C)(=O)=O)c[nH]c2c1,CC(=O)Nc1[c]c2[nH]cc(S(C)(=O)=O)c2cc1 + [H],114.2
aminomethyl,CS(=O)(=O)c1c[nH]c2cc(CN)ccc12,CS(=O)(=O)c1c[nH]c2[c]c(CN)ccc12 + [H],114.1

substituent,molecule,product,bond dissociation enthalpy (kcal/mol)
cyclopropyl,COc1cccc(C(=O)CC2CC2)c1,COc1[c]c(C(=O)CC2CC2)ccc1 + [H],112.4
acetamido,COc1cccc(C(=O)CNC(C)=O)c1,COc1[c]c(C(=O)CNC(C)=O)ccc1 + [H],112.0
trifluoromethyl,COc1cccc(C(=O)CC(F)(F)F)c1,COc1[c]c(C(=O)CC(F)(F)F)ccc1 + [H],112.7
methoxycarbonyl,COC(=O)CC(=O)c1cccc(OC)c1,COC(=O)CC(=O)c1[c]c(OC)ccc1 + [H],111.8
benzyl,COc1cccc(C(=O)CCc2ccccc2)c1,COc1[c]c(C(=O)CCc2ccccc2)ccc1 + [H],111.7
ethynyl,C#CCC(=O)c1cccc(OC)c1,C#CCC(=O)c1[c]c(OC)ccc1 + [H],112.3
H,COc1cccc(C(C)=O)c1,COc1[c]c(C(C)=O)ccc1 + [H],112.7
vinyl,C=CCC(=O)c1cccc(OC)c1,C=CCC(=O)c1[c]c(OC)ccc1 + [H],112.5
dimethylamino,COc1cccc(C(=O)CN(C)C)c1,COc1[c]c(C(=O)CN(C)C)ccc1 + [H],111.0
methoxy,COCC(=O)c1cccc(OC)c1,COCC(=O)c1[c]c(OC)ccc1 + [H],112.3
methyl,CCC(=O)c1cccc(OC)c1,CCC(=O)c1[c]c(OC)ccc1 + [H],112.4
hydroxy,COc1cccc(C(=O)CO)c1,COc1[c]c(C(=O)CO)ccc1 + [H],112.8
carboxy,COc1cccc(C(=O)CC(=O)O)c1,COc1[c]c(C(=O)CC(=O)O)ccc1 + [H],113.5
hydroxymethyl,COc1cccc(C(=O)CCO)c1,COc1[c]c(C(=O)CCO)ccc1 + [H],114.7
aminomethyl,COc1cccc(C(=O)CCN)c1,COc1[c]c(C(=O)CCN)ccc1 + [H],112.5
formyl,COc1cccc(C(=O)CC=O)c1,COc1[c]c(C(=O)CC=O)ccc1 + [H],112.4
acetyl,COc1cccc(C(=O)CC(C)=O)c1,COc1[c]c(C(=O)CC(C)=O)ccc1 + [H],112.4
nitro,COc1cccc(C(=O)C[N+](=O)[O-])c1,COc1[c]c(C(=O)C[N+](=O)[O-])ccc1 + [H],112.4
bromo,COc1cccc(C(=O)CBr)c1,COc1[c]c(C(=O)CBr)ccc1 + [H],112.3
ethyl,CCCC(=O)c1cccc(OC)c1,CCCC(=O)c1[c]c(OC)ccc1 + [H],112.5
chloro,COc1cccc(C(=O)CCl)c1,COc1[c]c(C(=O)CCl)ccc1 + [H],112.4
methylsulfonyl,COc1cccc(C(=O)CS(C)(=O)=O)c1,COc1[c]c(C(=O)CS(C)(=O)=O)ccc1 + [H],112.2
methylthio,COc1cccc(C(=O)CSC)c1,COc1[c]c(C(=O)CSC)ccc1 + [H],111.8
tert-butyl,COc1cccc(C(=O)CC(C)(C)C)c1,COc1[c]c(C(=O)CC(C)(C)C)ccc1 + [H],112.0
carbamoyl,COc1cccc(C(=O)CC(N)=O)c1,COc1[c]c(C(=O)CC(N)=O)ccc1 + [H],112.7
fluoro,COc1cccc(C(=O)CF)c1,COc1[c]c(C(=O)CF)ccc1 + [H],112.7
amino,COc1cccc(C(=O)CN)c1,COc1[c]c(C(=O)CN)ccc1 + [H],113.2
mercapto,COc1cccc(C(=O)CS)c1,COc1[c]c(C(=O)CS)ccc1 + [H],112.0
phenyl,COc1cccc(C(=O)Cc2ccccc2)c1,COc1[c]c(C(=O)Cc2ccccc2)ccc1 + [H],114.1
cyano,COc1cccc(C(=O)CC#N)c1,COc1[c]c(C(=O)CC#N)ccc1 + [H],111.4
isopropyl,COc1cccc(C(=O)CC(C)C)c1,COc1[c]c(C(=O)CC(C)C)ccc1 + [H],112.6
acetoxy,COc1cccc(C(=O)COC(C)=O)c1,COc1[c]c(C(=O)COC(C)=O)ccc1 + [H],114.5

substituent,molecule,product,bond dissociation enthalpy (kcal/mol)
tert-butyl,CC(=O)Oc1cccc(OCC(C)(C)C)c1,CC(=O)Oc1[c]ccc(OCC(C)(C)C)c1 + [H],115.0
dimethylamino,CC(=O)Oc1cccc(OCN(C)C)c1,CC(=O)Oc1[c]ccc(OCN(C)C)c1 + [H],115.0
bromo,CC(=O)Oc1cccc(OCBr)c1,CC(=O)Oc1[c]ccc(OCBr)c1 + [H],115.7
H,COc1cccc(OC(C)=O)c1,COc1cc[c]c(OC(C)=O)c1 + [H],114.8
methylthio,CSCOc1cccc(OC(C)=O)c1,CSCOc1cc[c]c(OC(C)=O)c1 + [H],115.1
mercapto,CC(=O)Oc1cccc(OCS)c1,CC(=O)Oc1[c]ccc(OCS)c1 + [H],115.7
hydroxymethyl,CC(=O)Oc1cccc(OCCO)c1,CC(=O)Oc1[c]ccc(OCCO)c1 + [H],115.0
hydroxy,CC(=O)Oc1cccc(OCO)c1,CC(=O)Oc1[c]ccc(OCO)c1 + [H],114.9
fluoro,CC(=O)Oc1cccc(OCF)c1,CC(=O)Oc1[c]ccc(OCF)c1 + [H],115.0
acetyl,CC(=O)COc1cccc(OC(C)=O)c1,CC(=O)COc1cc[c]c(OC(C)=O)c1 + [H],114.9
cyclopropyl,CC(=O)Oc1cccc(OCC2CC2)c1,CC(=O)Oc1[c]ccc(OCC2CC2)c1 + [H],114.6
ethynyl,C#CCOc1cccc(OC(C)=O)c1,C#CCOc1cc[c]c(OC(C)=O)c1 + [H],115.0
formyl,CC(=O)Oc1cccc(OCC=O)c1,CC(=O)Oc1[c]ccc(OCC=O)c1 + [H],115.0
isopropyl,CC(=O)Oc1cccc(OCC(C)C)c1,CC(=O)Oc1[c]ccc(OCC(C)C)c1 + [H],115.6
methoxy,COCOc1cccc(OC(C)=O)c1,COCOc1cc[c]c(OC(C)=O)c1 + [H],114.9
methyl,CCOc1cccc(OC(C)=O)c1,CCOc1cc[c]c(OC(C)=O)c1 + [H],114.9
carboxy,CC(=O)Oc1cccc(OCC(=O)O)c1,CC(=O)Oc1[c]ccc(OCC(=O)O)c1 + [H],115.7
acetoxy,CC(=O)OCOc1cccc(OC(C)=O)c1,CC(=O)OCOc1cc[c]c(OC(C)=O)c1 + [H],114.7
trifluoromethyl,CC(=O)Oc1cccc(OCC(F)(F)F)c1,CC(=O)Oc1[c]ccc(OCC(F)(F)F)c1 + [H],114.9
ethyl,CCCOc1cccc(OC(C)=O)c1,CCCOc1cc[c]c(OC(C)=O)c1 + [H],114.9
carbamoyl,CC(=O)Oc1cccc(OCC(N)=O)c1,CC(=O)Oc1[c]ccc(OCC(N)=O)c1 + [H],115.8
vinyl,C=CCOc1cccc(OC(C)=O)c1,C=CCOc1cc[c]c(OC(C)=O)c1 + [H],114.9
chloro,CC(=O)Oc1cccc(OCCl)c1,CC(=O)Oc1[c]ccc(OCCl)c1 + [H],115.1
methoxycarbonyl,COC(=O)COc1cccc(OC(C)=O)c1,COC(=O)COc1cc[c]c(OC(C)=O)c1 + [H],114.6
amino,CC(=O)Oc1cccc(OCN)c1,CC(=O)Oc1[c]ccc(OCN)c1 + [H],115.7
cyano,CC(=O)Oc1cccc(OCC#N)c1,CC(=O)Oc1[c]ccc(OCC#N)c1 + [H],115.3
aminomethyl,CC(=O)Oc1cccc(OCCN)c1,CC(=O)Oc1[c]ccc(OCCN)c1 + [H],114.9
acetamido,CC(=O)NCOc1cccc(OC(C)=O)c1,CC(=O)NCOc1cc[c]c(OC(C)=O)c1 + [H],113.5
phenyl,CC(=O)Oc1cccc(OCc2ccccc2)c1,CC(=O)Oc1[c]ccc(OCc2ccccc2)c1 + [H],115.6
nitro,CC(=O)Oc1cccc(OC[N+](=O)[O-])c1,CC(=O)Oc1[c]ccc(OC[N+](=O)[O-])c1 + [H],115.2
methylsulfonyl,CC(=O)Oc1cccc(OCS(C)(=O)=O)c1,CC(=O)Oc1[c]ccc(OCS(C)(=O)=O)c1 + [H],115.7